**Computed bonds broken and formed (isolated molecules, 298.15 K, bond dissociation enthalpies in kJ/mol, from a machine-learned potential, ±2 kJ/mol)**

CC1CC(C(N)=O)C(=O)O1 + OO -> NC(=O)C1CC(O)OC1=O + CO: ΔH -223 kJ/mol
  broken: C-C in CC1CC(C(N)=O)C(=O)O1 380, O-O in OO 210
  formed: C-O in NC(=O)C1CC(O)OC1=O 429, C-O in CO 384